Car of single atoms of F and Li, Li11F15, computed

Start (Å):
Li (-5.87, 0.01, 0.01); F (-4.03, -0.02, -0.01); F (-2.41, -0.04, -0.01); F (-0.70, -0.05, 0.01); Li (1.09, -0.04, -0.10); Li (2.71, 0.01, -0.04); F (4.50, -0.14, 0.10); F (5.83, 0.20, 0.10); F (5.91, 1.98, 0.02); F (4.34, 2.22, 0.01); Li (2.86, 2.57, 0.05); F (2.04, 4.09, -0.02); F (0.75, 4.72, 0.04); Li (-1.02, 4.56, 0.03); Li (-2.53, 4.32, -0.01); Li (-3.18, 2.80, -0.02); F (-4.75, 2.40, -0.06); F (-5.84, 1.77, 0.05); F (-1.73, -1.85, -0.00); Li (-5.16, -1.74, -0.07); Li (-4.28, -3.23, 0.01); F (-2.74, -3.22, -0.00); Li (5.19, -1.77, -0.04); Li (1.83, -1.80, 0.12); F (2.67, -3.25, -0.01); F (4.21, -3.18, 0.04)

Relaxed: Li11F15
Energy released: 63.9 eV, ±2%

Relaxed positions (Å):
Li (-6.23, 2.74, -0.58); F (-4.72, 1.81, -0.65); F (-2.21, 2.73, -0.63); F (0.53, -1.01, 1.69); Li (2.09, -0.07, 1.04); Li (4.51, -0.27, 0.32); F (3.06, -1.43, 0.47); F (5.39, -1.27, -0.99); F (5.79, -1.53, 0.84); F (3.48, 1.16, 0.73); Li (2.41, 2.37, 0.18); F (1.03, 2.25, -1.05); F (0.79, 1.58, 0.71); Li (-0.76, 1.76, -0.39); Li (-6.88, 5.00, -0.47); Li (-3.82, 3.46, -0.66); F (-5.24, 4.49, -0.59); F (-7.75, 3.56, -0.46); F (0.35, -2.52, 0.54); Li (-3.12, 1.13, -0.61); Li (-0.86, -1.16, 0.50); F (-1.66, 0.13, -0.29); Li (4.53, -2.70, -0.02); Li (2.17, -3.00, 0.45); F (3.21, -3.82, -0.86); F (3.61, -4.06, 0.97)

Heated to 2200 K, 1.5 ps at each temperature: Li11F12, F2 and F

---

Heart of single atoms of Si, Si20

Start (Å):
Si (0.06, 2.30, -0.01); Si (0.97, 4.46, 0.04); Si (3.06, 5.77, 0.12); Si (5.29, 5.34, -0.03); Si (7.08, 3.95, -0.11); Si (7.65, 1.84, -0.04); Si (6.87, -0.44, -0.05); Si (5.39, -2.34, 0.03); Si (3.79, -3.81, -0.08); Si (2.01, -5.39, 0.03); Si (0.39, -7.02, 0.04); Si (-1.98, -5.45, 0.03); Si (-3.80, -3.70, 0.03); Si (-5.45, -2.27, -0.02); Si (-6.86, -0.45, -0.01); Si (-7.56, 1.83, 0.01); Si (-6.86, 3.93, 0.05); Si (-5.27, 5.36, -0.04); Si (-3.11, 5.50, -0.08); Si (-1.04, 4.41, 0.08)

Relaxed: Si20
Energy released: 555 kcal/mol, ±2%

Relaxed positions (Å):
Si (-1.31, -0.19, 1.32); Si (-0.15, 2.99, 1.68); Si (-1.81, 4.59, 0.73); Si (1.69, 3.60, 0.03); Si (1.57, 2.74, -2.26); Si (0.95, 0.45, -1.69); Si (2.84, 1.47, -0.53); Si (2.21, 2.03, 1.90); Si (0.99, 0.30, 0.78); Si (2.08, -1.80, 0.57); Si (3.37, -3.62, 0.36); Si (1.09, -3.91, 0.15); Si (-0.37, -2.12, 0.26); Si (-0.66, -1.18, -1.93); Si (-3.08, 0.23, -0.17); Si (-2.76, -0.18, -2.65); Si (-1.36, 1.26, -1.56); Si (-0.55, 3.33, -0.85); Si (-2.52, 2.30, 0.92); Si (-1.59, 1.52, 2.93)